**Computed conformers of COCC[C@](O)(C#N)COC (gas phase, atoms numbered as in the SMILES, hydrogens last, ±0.4 kJ/mol)**

conformer,shape,energy above the lowest (kJ/mol)
1,C1-O2-C3-C4 176°; O2-C3-C4-C5 -58°; C3-C4-C5-O6 68°; C4-C5-O6-H19 -41°; C4-C5-C9-O10 60°; hydrogen bond O6-H···O2 1.89 Å,0.0
2,C1-O2-C3-C4 -179°; O2-C3-C4-C5 69°; C3-C4-C5-O6 172°; C4-C5-O6-H19 164°; C4-C5-C9-O10 -169°; hydrogen bond O6-H···O10 2.10 Å,6.3
3,C1-O2-C3-C4 -81°; O2-C3-C4-C5 -60°; C3-C4-C5-O6 63°; C4-C5-O6-H19 -43°; C4-C5-C9-O10 59°; hydrogen bond O6-H···O2 1.91 Å,8.2
4,C1-O2-C3-C4 -179°; O2-C3-C4-C5 56°; C3-C4-C5-O6 -70°; C4-C5-O6-H19 41°; C4-C5-C9-O10 51°; hydrogen bond O6-H···O2 1.90 Å,9.1